## Conformers, calculated (gas phase, atoms numbered as in the SMILES, hydrogens last, ±0.004 eV)

### Nc1ccc(/N=C\C=C/CCO)cc1

{"conformer": "1", "shape": "H15-N1-C2-C3 -27°; C4-C5-N6-C7 -129°; N6-C7-C8-C9 -173°; C8-C9-C10-C11 -102°; C9-C10-C11-O12 65°", "energy_above_the_lowest_ev": 0.000}
{"conformer": "2", "shape": "H15-N1-C2-C3 -155°; C4-C5-N6-C7 -128°; N6-C7-C8-C9 -176°; C8-C9-C10-C11 -99°; C9-C10-C11-O12 -176°", "energy_above_the_lowest_ev": 0.055}
{"conformer": "3", "shape": "H15-N1-C2-C3 -156°; C4-C5-N6-C7 -126°; N6-C7-C8-C9 -174°; C8-C9-C10-C11 111°; C9-C10-C11-O12 175°", "energy_above_the_lowest_ev": 0.058}

### Nc1ccc(/N=C/C=C/CCl)cc1

{"conformer": "1", "shape": "H14-N1-C2-C3 -26°; C4-C5-N6-C7 -36°; N6-C7-C8-C9 179°; C8-C9-C10-Cl11 -119°", "energy_above_the_lowest_ev": 0.000}
{"conformer": "2", "shape": "H14-N1-C2-C3 -27°; C4-C5-N6-C7 -145°; N6-C7-C8-C9 9°; C8-C9-C10-Cl11 -118°", "energy_above_the_lowest_ev": 0.112}
{"conformer": "3", "shape": "H14-N1-C2-C3 28°; C4-C5-N6-C7 92°; N6-C7-C8-C9 180°; C8-C9-C10-Cl11 0°", "energy_above_the_lowest_ev": 0.132}